Conformers of FC(F)(F)[C@H]1CCCNC[C@@H]2CCCCCC[C@@H]21, computed (gas phase, atoms numbered as in the SMILES, hydrogens last, from a machine-learned potential, ±0.1 kcal/mol):

conformer: shape, energy above the lowest (kcal/mol)
1: F1-C2-C5-C6 175°, 0.00
2: F1-C2-C5-C6 -69°, 0.74
3: F1-C2-C5-C6 175°, 1.25
4: F1-C2-C5-C6 172°, 2.01
5: F1-C2-C5-C6 177°, 2.83